**Calculated effects of one substituent (gas phase, 298.15 K, machine-learned potential, ±0.02 eV)**

Addition of hydrogen cyanide to the carbonyl group with C#N:

| substituent | molecule | product | reaction enthalpy (eV) |
| --- | --- | --- | --- |
| methylthio | CSc1cccc(C(=O)CCO)c1 | CSc1cccc(C(O)(C#N)CCO)c1 | -0.306 |
| fluoro | O=C(CCO)c1cccc(F)c1 | N#CC(O)(CCO)c1cccc(F)c1 | -0.373 |
| phenyl | O=C(CCO)c1cccc(-c2ccccc2)c1 | N#CC(O)(CCO)c1cccc(-c2ccccc2)c1 | -0.375 |
| bromo | O=C(CCO)c1cccc(Br)c1 | N#CC(O)(CCO)c1cccc(Br)c1 | -0.385 |
| hydroxymethyl | O=C(CCO)c1cccc(CO)c1 | N#CC(O)(CCO)c1cccc(CO)c1 | -0.368 |
| trifluoromethyl | O=C(CCO)c1cccc(C(F)(F)F)c1 | N#CC(O)(CCO)c1cccc(C(F)(F)F)c1 | -0.387 |
| cyclopropyl | O=C(CCO)c1cccc(C2CC2)c1 | N#CC(O)(CCO)c1cccc(C2CC2)c1 | -0.372 |
| dimethylamino | CN(C)c1cccc(C(=O)CCO)c1 | CN(C)c1cccc(C(O)(C#N)CCO)c1 | -0.354 |
| mercapto | O=C(CCO)c1cccc(S)c1 | N#CC(O)(CCO)c1cccc(S)c1 | -0.377 |
| hydroxy | O=C(CCO)c1cccc(O)c1 | N#CC(O)(CCO)c1cccc(O)c1 | -0.340 |
| acetamido | CC(=O)Nc1cccc(C(=O)CCO)c1 | CC(=O)Nc1cccc(C(O)(C#N)CCO)c1 | -0.215 |
| vinyl | C=Cc1cccc(C(=O)CCO)c1 | C=Cc1cccc(C(O)(C#N)CCO)c1 | -0.368 |
| H | O=C(CCO)c1ccccc1 | N#CC(O)(CCO)c1ccccc1 | -0.366 |
| carbamoyl | NC(=O)c1cccc(C(=O)CCO)c1 | N#CC(O)(CCO)c1cccc(C(N)=O)c1 | -0.350 |
| carboxy | O=C(O)c1cccc(C(=O)CCO)c1 | N#CC(O)(CCO)c1cccc(C(=O)O)c1 | -0.363 |
| aminomethyl | NCc1cccc(C(=O)CCO)c1 | N#CC(O)(CCO)c1cccc(CN)c1 | -0.361 |
| acetoxy | CC(=O)Oc1cccc(C(=O)CCO)c1 | CC(=O)Oc1cccc(C(O)(C#N)CCO)c1 | -0.385 |
| amino | Nc1cccc(C(=O)CCO)c1 | N#CC(O)(CCO)c1cccc(N)c1 | -0.364 |
| tert-butyl | CC(C)(C)c1cccc(C(=O)CCO)c1 | CC(C)(C)c1cccc(C(O)(C#N)CCO)c1 | -0.361 |
| chloro | O=C(CCO)c1cccc(Cl)c1 | N#CC(O)(CCO)c1cccc(Cl)c1 | -0.380 |

Bond dissociation enthalpy:

| substituent | molecule | product | bond dissociation enthalpy (eV) |
| --- | --- | --- | --- |
| fluoro | CC(C)CF | CC(C)[CH]F + [H] | 4.316 |
| isopropyl | CC(C)CC(C)C | CC(C)[CH]C(C)C + [H] | 4.311 |
| methylsulfonyl | CC(C)CS(C)(=O)=O | CC(C)[CH]S(C)(=O)=O + [H] | 4.345 |
| chloro | CC(C)CCl | CC(C)[CH]Cl + [H] | 4.247 |
| dimethylamino | CC(C)CN(C)C | CC(C)[CH]N(C)C + [H] | 4.011 |
| carboxy | CC(C)CC(=O)O | CC(C)[CH]C(=O)O + [H] | 4.095 |
| methyl | CCC(C)C | C[CH]C(C)C + [H] | 4.283 |
| methoxy | COCC(C)C | CO[CH]C(C)C + [H] | 4.138 |
| formyl | CC(C)CC=O | CC(C)[CH]C=O + [H] | 3.942 |
| phenyl | CC(C)Cc1ccccc1 | CC(C)[CH]c1ccccc1 + [H] | 3.845 |
| methoxycarbonyl | COC(=O)CC(C)C | COC(=O)[CH]C(C)C + [H] | 4.097 |
| amino | CC(C)CN | CC(C)[CH]N + [H] | 4.004 |
| vinyl | C=CCC(C)C | C=C[CH]C(C)C + [H] | 3.723 |
| acetyl | CC(=O)CC(C)C | CC(=O)[CH]C(C)C + [H] | 4.000 |
| cyclopropyl | CC(C)CC1CC1 | CC(C)[CH]C1CC1 + [H] | 4.213 |
| bromo | CC(C)CBr | CC(C)[CH]Br + [H] | 4.300 |
| benzyl | CC(C)CCc1ccccc1 | CC(C)[CH]Cc1ccccc1 + [H] | 4.324 |
| methylthio | CSCC(C)C | CS[CH]C(C)C + [H] | 4.035 |
| hydroxy | CC(C)CO | CC(C)[CH]O + [H] | 4.130 |
| carbamoyl | CC(C)CC(N)=O | CC(C)[CH]C(N)=O + [H] | 4.109 |